Calculated conformers (gas phase, atoms numbered as in the SMILES, hydrogens last, machine-learned potential, ±0.004 eV):

**NS(=O)(=O)[C@@H]1CCCC[C@H]1C(=O)C#C[C@H](O)C1CCCCC1**

| conformer | shape | relative energy (eV) |
| --- | --- | --- |
| 1 | H23-N1-S2-O3 5°; N1-S2-C5-C6 60°; C9-C10-C11-O12 66°; C14-C15-O16-H36 -60°; C14-C15-C17-C18 -173°; S2 on C5 equatorial; C11 on C10 equatorial; C15 on C17 equatorial | 0.000 |
| 2 | H23-N1-S2-O3 -46°; N1-S2-C5-C6 -54°; C9-C10-C11-O12 53°; C14-C15-O16-H36 -51°; C14-C15-C17-C18 -173°; S2 on C5 equatorial; C11 on C10 equatorial; C15 on C17 equatorial | 0.008 |
| 3 | H23-N1-S2-O3 136°; N1-S2-C5-C6 58°; C9-C10-C11-O12 72°; C14-C15-O16-H36 45°; C14-C15-C17-C18 -175°; S2 on C5 equatorial; C11 on C10 equatorial; C15 on C17 equatorial | 0.052 |
| 4 | H23-N1-S2-O3 -5°; N1-S2-C5-C6 -169°; C9-C10-C11-O12 126°; C14-C15-O16-H36 -61°; C14-C15-C17-C18 180°; S2 on C5 axial; C11 on C10 axial; C15 on C17 axial | 0.068 |
| 5 | H23-N1-S2-O3 136°; N1-S2-C5-C6 -69°; C9-C10-C11-O12 99°; C14-C15-O16-H36 -45°; C14-C15-C17-C18 62° | 0.140 |

**OB(O)C/C(O)=C/CCl**

| conformer | shape | relative energy (eV) |
| --- | --- | --- |
| 1 | H10-O1-B2-O3 -179°; O1-B2-O3-H11 1°; O1-B2-C4-C5 30°; B2-C4-C5-O6 -55°; C4-C5-O6-H14 -161° | 0.000 |
| 2 | H10-O1-B2-O3 -1°; O1-B2-O3-H11 179°; O1-B2-C4-C5 148°; B2-C4-C5-O6 59°; C4-C5-O6-H14 -163° | 0.005 |
| 3 | H10-O1-B2-O3 180°; O1-B2-O3-H11 0°; O1-B2-C4-C5 30°; B2-C4-C5-O6 78°; C4-C5-O6-H14 164° | 0.091 |
| 4 | H10-O1-B2-O3 -178°; O1-B2-O3-H11 2°; O1-B2-C4-C5 -135°; B2-C4-C5-O6 63°; C4-C5-O6-H14 163° | 0.157 |

**OB(O)C/C(O)=C\CCl**

| conformer | shape | relative energy (eV) |
| --- | --- | --- |
| 1 | H10-O1-B2-O3 0°; O1-B2-O3-H11 -177°; O1-B2-C4-C5 -130°; B2-C4-C5-O6 76°; C4-C5-O6-H14 -176° | 0.000 |
| 2 | H10-O1-B2-O3 -1°; O1-B2-O3-H11 172°; O1-B2-C4-C5 -95°; B2-C4-C5-O6 69°; C4-C5-O6-H14 -5° | 0.014 |
| 3 | H10-O1-B2-O3 -1°; O1-B2-O3-H11 178°; O1-B2-C4-C5 151°; B2-C4-C5-O6 59°; C4-C5-O6-H14 180° | 0.016 |

**OB(O)CS[C@@H]1C[C@@]2(Oc3ncco3)CCCC[C@@H]2N1**

| conformer | shape | relative energy (eV) |
| --- | --- | --- |
| 1 | H21-O1-B2-O3 180°; O1-B2-O3-H22 -177°; O1-B2-C4-S5 45°; B2-C4-S5-C6 65°; C4-S5-C6-C7 71°; C7 on C8 equatorial; O9 on C8 axial; N20 on C19 equatorial | 0.000 |
| 2 | H21-O1-B2-O3 180°; O1-B2-O3-H22 -179°; O1-B2-C4-S5 37°; B2-C4-S5-C6 -147°; C4-S5-C6-C7 155°; C7 on C8 equatorial; O9 on C8 axial; N20 on C19 equatorial | 0.180 |
| 3 | H21-O1-B2-O3 179°; O1-B2-O3-H22 1°; O1-B2-C4-S5 29°; B2-C4-S5-C6 -156°; C4-S5-C6-C7 -77°; C7 on C8 equatorial; O9 on C8 axial; N20 on C19 equatorial | 0.290 |
| 4 | H21-O1-B2-O3 1°; O1-B2-O3-H22 1°; O1-B2-C4-S5 32°; B2-C4-S5-C6 176°; C4-S5-C6-C7 52°; C7 on C8 equatorial; O9 on C8 axial; N20 on C19 equatorial | 0.311 |
| 5 | H21-O1-B2-O3 1°; O1-B2-O3-H22 -2°; O1-B2-C4-S5 122°; B2-C4-S5-C6 -174°; C4-S5-C6-C7 -72°; C7 on C8 equatorial; O9 on C8 axial; N20 on C19 equatorial | 0.407 |

**OB(O)CS[C@@H]1C[C@]2(Oc3ncco3)CCCC[C@H]2N1**

| conformer | shape | relative energy (eV) |
| --- | --- | --- |
| 1 | H21-O1-B2-O3 -176°; O1-B2-O3-H22 -2°; O1-B2-C4-S5 -22°; B2-C4-S5-C6 -86°; C4-S5-C6-C7 74°; C7 on C8 equatorial; O9 on C8 axial; N20 on C19 equatorial | 0.000 |
| 2 | H21-O1-B2-O3 179°; O1-B2-O3-H22 1°; O1-B2-C4-S5 14°; B2-C4-S5-C6 94°; C4-S5-C6-C7 -65°; C7 on C8 equatorial; O9 on C8 axial; N20 on C19 equatorial | 0.106 |
| 3 | H21-O1-B2-O3 1°; O1-B2-O3-H22 -175°; O1-B2-C4-S5 114°; B2-C4-S5-C6 40°; C4-S5-C6-C7 174°; C7 on C8 equatorial; O9 on C8 axial; N20 on C19 equatorial; hydrogen bond O3-H···N20 1.90 Å | 0.120 |
| 4 | H21-O1-B2-O3 -179°; O1-B2-O3-H22 -1°; O1-B2-C4-S5 -22°; B2-C4-S5-C6 -69°; C4-S5-C6-C7 -61°; C7 on C8 equatorial; O9 on C8 axial; N20 on C19 equatorial | 0.127 |
| 5 | H21-O1-B2-O3 180°; O1-B2-O3-H22 -179°; O1-B2-C4-S5 155°; B2-C4-S5-C6 155°; C4-S5-C6-C7 -175°; C7 on C8 equatorial; O9 on C8 axial; N20 on C19 equatorial | 0.146 |

**C=CC(=C)/C=C/CC**

| conformer | shape | relative energy (eV) |
| --- | --- | --- |
| 1 | C1-C2-C3-C4 174°; C2-C3-C5-C6 138°; C5-C6-C7-C8 120° | 0.000 |
| 2 | C1-C2-C3-C4 173°; C2-C3-C5-C6 139°; C5-C6-C7-C8 -117° | 0.001 |
| 3 | C1-C2-C3-C4 174°; C2-C3-C5-C6 138°; C5-C6-C7-C8 1° | 0.005 |
| 4 | C1-C2-C3-C4 158°; C2-C3-C5-C6 -27°; C5-C6-C7-C8 -120° | 0.035 |
| 5 | C1-C2-C3-C4 158°; C2-C3-C5-C6 -26°; C5-C6-C7-C8 117° | 0.037 |